# Enthalpies of isomers, computed (isolated molecules, 298.15 K)

## C9H12N4O3 (±3 kJ/mol)

| isomer | ΔH relative to the lowest isomer listed (kJ/mol) |
| --- | --- |
| CC(=O)Nc1nccn1C(=O)O[C@@H]1CCN1 | 182.2 |
| CCNc1nc(CC(=O)O)ncc1C(N)=O | 0.0 |

## C12H19N5O3S (±1.3 kJ/mol)

| isomer | ΔH relative to the lowest isomer listed (kJ/mol) |
| --- | --- |
| COC(=O)N(c1nnon1)[C@@H]1C[C@@](C)(S)C[C@H]2CCN[C@@H]21 | 34.3 |
| COC(=O)N(c1nnon1)[C@@H]1C[C@@](C)(S)C[C@H]2CCN[C@H]21 | 10.2 |
| COC(=O)N(c1nnon1)[C@@H]1C[C@@](C)(S)C[C@@H]2CCN[C@H]21 | 5.6 |
| COC(=O)N(c1nnon1)[C@@H]1C[C@@](C)(S)C[C@@H]2CCN[C@@H]21 | 0.0 |

## C6H6N2O (±1.7 kJ/mol)

| isomer | ΔH relative to the lowest isomer listed (kJ/mol) |
| --- | --- |
| Nc1cncc(C=O)c1 | 30.7 |
| Nc1cc(C=O)ccn1 | 7.2 |
| Nc1ccc(C=O)cn1 | 0.0 |